Computed geometry (isolated molecules, Å, at the energy minimum):

C/C=C\OC(C)=O, C5H8O2:

Rotational constants (GHz): 6.390, 1.454, 1.202

15
C/C=C\OC(C)=O C5H8O2
C 2.00 0.33 1.45
C 1.69 1.03 0.17
C 0.62 0.83 -0.59
O -0.33 -0.09 -0.21
C -1.42 -0.23 -1.02
C -2.35 -1.27 -0.46
O -1.59 0.40 -2.02
H 2.10 1.04 2.27
H 2.95 -0.21 1.38
H 1.22 -0.39 1.70
H 2.40 1.77 -0.19
H 0.41 1.35 -1.51
H -1.82 -2.22 -0.37
H -2.67 -0.97 0.53
H -3.20 -1.38 -1.12

O=C(Cl)C(=O)c1ccccc1, C8H5ClO2:

Rotational constants (GHz): 2.133, 0.568, 0.504

16
O=C(Cl)C(=O)c1ccccc1 C8H5ClO2
O -3.10 0.20 1.16
C -2.78 -0.52 0.27
Cl -3.84 -0.93 -1.07
C -1.43 -1.24 0.19
O -1.43 -2.45 0.26
C -0.21 -0.41 0.08
C -0.28 0.98 -0.06
C 0.89 1.71 -0.19
C 2.12 1.07 -0.18
C 2.19 -0.32 -0.04
C 1.03 -1.06 0.08
H -1.24 1.48 -0.06
H 0.84 2.79 -0.30
H 3.03 1.65 -0.28
H 3.15 -0.81 -0.04
H 1.05 -2.13 0.19

CC[C@@H](C=O)c1ccc(C#N)cc1, C11H11NO:

Rotational constants (GHz): 1.708, 0.416, 0.382

24
CC[C@@H](C=O)c1ccc(C#N)cc1 C11H11NO
C 0.74 -2.60 -0.51
C 1.56 -1.69 0.39
C 0.69 -0.75 1.22
C 1.50 0.08 2.19
O 2.71 0.07 2.25
C -0.13 0.20 0.37
C -1.52 0.14 0.36
C -2.27 1.01 -0.43
C -1.61 1.97 -1.21
C -2.37 2.87 -2.01
N -2.99 3.61 -2.67
C -0.22 2.04 -1.20
C 0.51 1.16 -0.41
H 1.38 -3.27 -1.07
H 0.15 -2.02 -1.23
H 0.04 -3.21 0.07
H 2.26 -1.10 -0.20
H 2.17 -2.28 1.07
H -0.01 -1.33 1.83
H 0.91 0.72 2.87
H -2.03 -0.60 0.96
H -3.35 0.96 -0.44
H 0.28 2.78 -1.80
H 1.59 1.23 -0.40

NCCC#CCS, C5H9NS:

Rotational constants (GHz): 4.055, 0.922, 0.777

16
NCCC#CCS C5H9NS
N -0.26 0.73 2.04
C -1.52 0.30 1.44
C -1.29 -0.96 0.62
C -0.34 -0.72 -0.47
C 0.45 -0.44 -1.34
C 1.45 -0.12 -2.34
S 2.75 1.00 -1.71
H -0.41 1.55 2.61
H 0.39 1.00 1.31
H -2.22 0.07 2.24
H -1.98 1.06 0.80
H -0.89 -1.74 1.27
H -2.24 -1.32 0.21
H 1.00 0.42 -3.18
H 1.92 -1.02 -2.74
H 3.18 0.18 -0.75

CC(=O)C/N=C\OC(F)(F)F, C5H6F3NO2:

Rotational constants (GHz): 2.187, 0.593, 0.549

17
CC(=O)C/N=C\OC(F)(F)F C5H6F3NO2
C 2.40 1.38 -0.82
C 1.31 0.33 -0.76
O 1.53 -0.82 -0.50
C -0.09 0.85 -1.05
N -1.03 -0.22 -1.30
C -1.44 -0.88 -0.32
O -1.10 -0.56 0.99
C -1.62 -1.35 1.96
F -1.21 -0.90 3.12
F -1.23 -2.62 1.83
F -2.95 -1.35 1.94
H 2.10 2.28 -0.28
H 2.56 1.66 -1.86
H 3.32 0.98 -0.41
H -0.38 1.47 -0.19
H -0.05 1.49 -1.92
H -2.11 -1.72 -0.42

CCO[C@@H](C)[C@@](C)(c1ccc(C(F)F)cn1)[C@H](NO)B(O)O, C13H21BF2N2O4:

Rotational constants (GHz): 0.433, 0.168, 0.147

43
CCO[C@@H](C)[C@@](C)(c1ccc(C(F)F)cn1)[C@H](NO)B(O)O C13H21BF2N2O4
C -0.36 4.16 0.80
C 0.70 3.14 1.15
O 0.21 1.87 0.75
C 1.16 0.82 0.96
C 1.11 0.33 2.40
C 0.93 -0.30 -0.08
C 2.15 -1.22 -0.05
C -0.34 -1.11 0.18
C -1.53 -0.50 0.61
C -2.66 -1.27 0.76
C -2.59 -2.63 0.47
C -3.78 -3.52 0.60
F -4.31 -3.45 1.85
F -4.77 -3.12 -0.25
C -1.38 -3.15 0.05
N -0.27 -2.41 -0.09
C 0.80 0.32 -1.50
N 0.36 -0.66 -2.53
O -1.08 -0.70 -2.56
B 2.10 1.03 -2.09
O 2.83 1.92 -1.35
O 2.47 0.78 -3.37
H -0.03 5.16 1.09
H -0.56 4.16 -0.27
H -1.29 3.95 1.33
H 0.90 3.15 2.22
H 1.63 3.35 0.62
H 2.15 1.22 0.76
H 0.14 -0.08 2.65
H 1.32 1.16 3.08
H 1.87 -0.43 2.58
H 2.19 -1.81 0.86
H 3.06 -0.62 -0.11
H 2.15 -1.93 -0.87
H -1.55 0.56 0.81
H -3.60 -0.83 1.09
H -3.56 -4.56 0.38
H -1.29 -4.20 -0.20
H 0.02 1.08 -1.47
H 0.60 -1.59 -2.20
H -1.28 -0.49 -3.47
H 3.55 2.28 -1.87
H 1.83 0.14 -3.73